Calculated conformers (isolated molecules, atoms numbered as in the SMILES, hydrogens last, ±0.4 kJ/mol):

C=C[C@H](SC)S/C=C/C(C)=O:

conformer	shape	energy above the lowest (kJ/mol)
1	C1-C2-C3-S4 128°; C2-C3-S4-C5 169°; C2-C3-S6-C7 70°; C3-S6-C7-C8 -176°; C7-C8-C9-C10 -1°	0.00
2	C1-C2-C3-S4 -125°; C2-C3-S4-C5 170°; C2-C3-S6-C7 -69°; C3-S6-C7-C8 -175°; C7-C8-C9-C10 -179°	0.98
3	C1-C2-C3-S4 -114°; C2-C3-S4-C5 179°; C2-C3-S6-C7 68°; C3-S6-C7-C8 -168°; C7-C8-C9-C10 -1°	1.72
4	C1-C2-C3-S4 -124°; C2-C3-S4-C5 170°; C2-C3-S6-C7 -68°; C3-S6-C7-C8 -175°; C7-C8-C9-C10 -1°	2.31

C=C[C@H](SC)S/C=C\C(C)=O:

conformer	shape	energy above the lowest (kJ/mol)
1	C1-C2-C3-S4 -124°; C2-C3-S4-C5 170°; C2-C3-S6-C7 -70°; C3-S6-C7-C8 -178°; C7-C8-C9-C10 -1°	0.00
2	C1-C2-C3-S4 -114°; C2-C3-S4-C5 70°; C2-C3-S6-C7 -172°; C3-S6-C7-C8 177°; C7-C8-C9-C10 1°	0.20
3	C1-C2-C3-S4 -119°; C2-C3-S4-C5 68°; C2-C3-S6-C7 -61°; C3-S6-C7-C8 -177°; C7-C8-C9-C10 1°	2.25
4	C1-C2-C3-S4 -117°; C2-C3-S4-C5 -54°; C2-C3-S6-C7 -54°; C3-S6-C7-C8 -177°; C7-C8-C9-C10 0°	2.88

C#C/C(O)=C/C(=O)CP(C)C:

conformer	shape	energy above the lowest (kJ/mol)
1	C2-C3-O4-H13 180°; C3-C5-C6-O7 0°; C5-C6-C8-P9 96°; C6-C8-P9-C10 57°; hydrogen bond O4-H···O7 1.64 Å	0.00
2	C2-C3-O4-H13 -180°; C3-C5-C6-O7 -1°; C5-C6-C8-P9 74°; C6-C8-P9-C10 170°; hydrogen bond O4-H···O7 1.66 Å	2.20
3	C2-C3-O4-H13 180°; C3-C5-C6-O7 0°; C5-C6-C8-P9 -96°; C6-C8-P9-C10 174°; hydrogen bond O4-H···O7 1.65 Å	6.90

CC(=O)c1ccc(CCO)c(NC(=O)c2cccnc2N)c1:

conformer	shape	energy above the lowest (kJ/mol)
1	C1-C2-C4-C5 179°; C6-C7-C8-C9 95°; C7-C8-C9-O10 69°; C8-C9-O10-H32 -176°; C7-C11-N12-C13 -144°; hydrogen bond N12-H···O10 1.96 Å; hydrogen bond N21-H···O14 1.94 Å	0.00
2	C1-C2-C4-C5 3°; C6-C7-C8-C9 -58°; C7-C8-C9-O10 -49°; C8-C9-O10-H32 -34°; C7-C11-N12-C13 -67°; hydrogen bond O10-H···O14 1.88 Å; hydrogen bond N21-H···O14 1.98 Å	11.64
3	C1-C2-C4-C5 -178°; C6-C7-C8-C9 -117°; C7-C8-C9-O10 -92°; C8-C9-O10-H32 134°; C7-C11-N12-C13 173°; hydrogen bond N12-H···O10 1.81 Å	15.02
4	C1-C2-C4-C5 -179°; C6-C7-C8-C9 -96°; C7-C8-C9-O10 62°; C8-C9-O10-H32 -59°; C7-C11-N12-C13 157°; hydrogen bond N21-H···O14 1.99 Å	15.15
5	C1-C2-C4-C5 1°; C6-C7-C8-C9 -94°; C7-C8-C9-O10 64°; C8-C9-O10-H32 -60°; C7-C11-N12-C13 175°	27.41